**Calculated reaction enthalpies from bond strengths (isolated molecules, 298.15 K, bond dissociation enthalpies in kJ/mol, machine-learned potential, ±2 kJ/mol)**

CCc1ccc2nc(N)[nH]c2c1 + C -> CC(C)c1ccc2nc(N)[nH]c2c1 + [H][H]: ΔH 48.1 kJ/mol
  broken: C-H in CCc1ccc2nc(N)[nH]c2c1 362.5, C-H in C 438.0
  formed: C-C in CC(C)c1ccc2nc(N)[nH]c2c1 317.0, H-H in [H][H] 435.4

CCc1ccc2nc(O)[nH]c2c1 + Br -> CCc1ccc2nc(Br)[nH]c2c1 + O: ΔH 23.5 kJ/mol
  broken: C-O in CCc1ccc2nc(O)[nH]c2c1 504.4, Br-H in Br 364.7
  formed: C-Br in CCc1ccc2nc(Br)[nH]c2c1 349.2, O-H in O 496.4

CCc1ccc2nc(SC)[nH]c2c1 + CCl -> C + CSc1nc2ccc(C(C)Cl)cc2[nH]1: ΔH -26.8 kJ/mol
  broken: H-C in CCc1ccc2nc(SC)[nH]c2c1 362.8, C-Cl in CCl 349.7
  formed: H-C in C 438.0, C-Cl in CSc1nc2ccc(C(C)Cl)cc2[nH]1 301.3

CCc1nc2ccc(Br)cc2[nH]1 + CCl -> CC(C)c1nc2ccc(Br)cc2[nH]1 + Cl: ΔH -37.7 kJ/mol
  broken: C-H in CCc1nc2ccc(Br)cc2[nH]1 363.0, C-Cl in CCl 349.7
  formed: C-C in CC(C)c1nc2ccc(Br)cc2[nH]1 319.3, H-Cl in Cl 431.1

CCc1nc2ccc(C(=O)OC)cc2[nH]1 + N -> COC(=O)c1ccc2nc(CN)[nH]c2c1 + C: ΔH 21.6 kJ/mol
  broken: C-C in CCc1nc2ccc(C(=O)OC)cc2[nH]1 328.7, N-H in N 448.6
  formed: C-N in COC(=O)c1ccc2nc(CN)[nH]c2c1 317.7, C-H in C 438.0